# Reaction thermochemistry, calculated (isolated molecules, 298.15 K, ±0.03 eV)

| reaction | type | reaction enthalpy (eV) | Gibbs energy of reaction (eV) |
| --- | --- | --- | --- |
| O=Cc1cnc(C2CC2)nc1 + O -> OC(O)c1cnc(C2CC2)nc1 | hydration of the carbonyl group | -0.187 | 0.307 |
| O=Cc1cnc(CO)nc1 + O[N+](=O)[O-] -> O=Cc1cnc(CO)nc1[N+](=O)[O-] + O | nitration of the aromatic ring with nitric acid | -0.961 | -0.916 |
| O=Cc1cnc(Cc2ccccc2)nc1 + C -> C=O + Cc1cnc(Cc2ccccc2)nc1 | exchange of groups with methane | 0.441 | 0.353 |
| O=Cc1cnc(Cl)nc1 + CN -> CN=Cc1cnc(Cl)nc1 + O | imine formation with methylamine | -0.311 | -0.256 |
| O=Cc1cnc(O)nc1 + O[N+](=O)[O-] -> O=Cc1cnc(O)nc1[N+](=O)[O-] + O | nitration of the aromatic ring with nitric acid | -0.963 | -0.915 |
| O=Cc1cnc([N+](=O)[O-])nc1 + O[N+](=O)[O-] -> O=Cc1cnc([N+](=O)[O-])nc1[N+](=O)[O-] + O | nitration of the aromatic ring with nitric acid | -0.889 | -0.840 |
| O=Cc1cncnc1 + [H][H] -> OCc1cncnc1 | hydrogenation of the C=O bond | -0.686 | -0.326 |
| O=Cc1ncc(Br)cn1 + CO -> COC(O)c1ncc(Br)cn1 | addition of methanol to the carbonyl group | -0.640 | -0.085 |
| O=Cc1ncc(C2CC2)cn1 + CN -> CN=Cc1ncc(C2CC2)cn1 + O | imine formation with methylamine | -0.273 | -0.221 |
| O=Cc1ncc(Cl)cn1 + [H][H] -> OCc1ncc(Cl)cn1 | hydrogenation of the C=O bond | -0.976 | -0.601 |
| O=Cc1ncc(O)cn1 + [H][H] -> OCc1ncc(O)cn1 | hydrogenation of the C=O bond | -0.926 | -0.556 |
| O=Cc1ncc([N+](=O)[O-])cn1 + C -> C=O + Cc1ncc([N+](=O)[O-])cn1 | exchange of groups with methane | 0.129 | 0.054 |